# Bonds broken and formed (computed, gas phase, 298.15 K, bond dissociation enthalpies in kcal/mol, from a machine-learned potential, ±0.6 kcal/mol)

O=Cc1cccc(CCC(=O)O)c1 + BrBr → O=Cc1cccc(CCBr)c1 + O=C(O)Br
Broken: C-C in O=Cc1cccc(CCC(=O)O)c1 94.0, Br-Br in BrBr 46.0
Formed: C-Br in O=Cc1cccc(CCBr)c1 71.5, C-Br in O=C(O)Br 68.8
ΔH = 140.0 - 140.3 = -0.3 kcal/mol

CCc1ccc2ccc(OC)cc2n1 + Br → COc1ccc2ccc(Br)nc2c1 + CC
Broken: C-C in CCc1ccc2ccc(OC)cc2n1 97.9, Br-H in Br 87.2
Formed: C-Br in COc1ccc2ccc(Br)nc2c1 77.3, C-H in CC 101.0
ΔH = 185.1 - 178.3 = 6.8 kcal/mol

CC(=O)c1cccc(CCCc2ccccc2)c1 + Br → CC(=O)c1cccc(Br)c1 + CCCc1ccccc1
Broken: C-C in CC(=O)c1cccc(CCCc2ccccc2)c1 104.5, Br-H in Br 87.2
Formed: C-Br in CC(=O)c1cccc(Br)c1 81.7, C-H in CCCc1ccccc1 101.5
ΔH = 191.7 - 183.2 = 8.5 kcal/mol

C#Cc1cc(NC(C)=O)[nH]n1 + N → C#Cc1cc(N)[nH]n1 + CC(N)=O
Broken: C-N in C#Cc1cc(NC(C)=O)[nH]n1 118.4, N-H in N 107.2
Formed: C-N in C#Cc1cc(N)[nH]n1 109.0, N-H in CC(N)=O 111.6
ΔH = 225.6 - 220.6 = 5.0 kcal/mol

CC=CC(C=O)c1ccc(C#N)cc1 + Br → N#Cc1ccc(Br)cc1 + CC=CCC=O
Broken: C-C in CC=CC(C=O)c1ccc(C#N)cc1 80.5, Br-H in Br 87.2
Formed: C-Br in N#Cc1ccc(Br)cc1 81.7, C-H in CC=CCC=O 78.9
ΔH = 167.7 - 160.6 = 7.1 kcal/mol